# Computed conformers of N#C[C@@]1([C@@H](O)[C@@H](/C=N/O)CC2CCCCCC2)CCC[C@@H](Cl)CC1 (gas phase, atoms numbered as in the SMILES, hydrogens last, from a machine-learned potential, ±0.1 kcal/mol)

{"conformer": "1", "shape": "C2-C3-C4-O5 -161°; C3-C4-O5-H26 -170°; C3-C4-C6-C7 172°; C4-C6-C7-N8 18°; C7-N8-O9-H29 180°; hydrogen bond O5-H···N8 2.00 Å", "energy_above_the_lowest_kcal_per_mol": 0.00}
{"conformer": "2", "shape": "C2-C3-C4-O5 164°; C3-C4-O5-H26 108°; C3-C4-C6-C7 -69°; C4-C6-C7-N8 -69°; C7-N8-O9-H29 175°; hydrogen bond O5-H···N8 2.01 Å", "energy_above_the_lowest_kcal_per_mol": 0.36}
{"conformer": "3", "shape": "C2-C3-C4-O5 -59°; C3-C4-O5-H26 64°; C3-C4-C6-C7 85°; C4-C6-C7-N8 -125°; C7-N8-O9-H29 179°", "energy_above_the_lowest_kcal_per_mol": 1.80}
{"conformer": "4", "shape": "C2-C3-C4-O5 -61°; C3-C4-O5-H26 66°; C3-C4-C6-C7 94°; C4-C6-C7-N8 -124°; C7-N8-O9-H29 179°", "energy_above_the_lowest_kcal_per_mol": 2.09}
{"conformer": "5", "shape": "C2-C3-C4-O5 72°; C3-C4-O5-H26 -167°; C3-C4-C6-C7 170°; C4-C6-C7-N8 18°; C7-N8-O9-H29 179°; hydrogen bond O5-H···N8 2.05 Å", "energy_above_the_lowest_kcal_per_mol": 3.89}